Calculated isomers (isolated molecules, 298.15 K, ±0.2 kcal/mol)

**C7H11BrO2**

isomer: enthalpy above the lowest of these (kcal/mol)
COC[C@H]1CC[C@H](Br)C1=O: 0.0
COC[C@H]1CC[C@@H](Br)C1=O: 0.7

**C11H19P**

CC(C)[C@@H]1C=C[C@@H](P(C)C)C=C1: 0.0
CC(C)[C@@H]1C=C[C@H](P(C)C)C=C1: 0.4

**C8H11BO3**

OB(O)[C@H]1CC[C@@H]1c1ccco1: 0.0
OB(O)[C@H]1CC[C@H]1c1ccco1: 1.0